Computed reaction thermochemistry (gas phase, 298.15 K, ±0.6 kcal/mol)

reaction	reaction enthalpy (kcal/mol)
CCN=CCN + chlorine, ClCl → NCC=NCCCl + hydrogen chloride, Cl	-28.7
CCN=CCN + methane, C → C=NCC + ethylamine, CCN	8.5
CCN=CCN + hydrogen, [H][H] → CCNCCN	-20.3
CCN=CCN + chlorine, ClCl → CCN=CC(N)Cl + hydrogen chloride, Cl	-34.2
CN(C)C1CCN(CO)CC1 → CN(C)C1CCN(C=O)CC1 + hydrogen, [H][H]	1.4
CN(C)C1CCN(CO)CC1 + chlorine, ClCl → CN(C)C1CCN(C(O)Cl)CC1 + hydrogen chloride, Cl	-36.6
C=CCCC(=O)Cl + 1,3-butadiene, C=CC=C → O=C(Cl)CCC1CC=CCC1	-39.7
C=CCCC(=O)Cl + water, O → C=CCCC(=O)O + hydrogen chloride, Cl	-9.3
C=CCCC(=O)Cl + hydrogen, [H][H] → CCCCC(=O)Cl	-30.6
C=CCCC(=O)Cl + hydrogen chloride, Cl → O=C(Cl)CCCCCl	-14.9
CC(=O)COC(=O)C(N)Cl + hydroxylamine, NO → CC(COC(=O)C(N)Cl)=NO + water, O	-11.1
CC(=O)COC(=O)C(N)Cl + water, O → CC(=O)CO + NC(Cl)C(=O)O	1.4
CC(=O)COC(=O)C(N)Cl + hydrogen, [H][H] → CC(O)COC(=O)C(N)Cl	-16.7
CC(=O)COC(=O)C(N)Cl + chlorine, ClCl → CC(=O)C(Cl)OC(=O)C(N)Cl + hydrogen chloride, Cl	-26.1
CS(=O)CPOc1ccccc1 + chlorine, ClCl → CS(=O)CPOc1cccc(Cl)c1 + hydrogen chloride, Cl	-28.7
CS(=O)CPOc1ccccc1 + chlorine, ClCl → CS(=O)C(Cl)POc1ccccc1 + hydrogen chloride, Cl	-25.1
CS(=O)CPOc1ccccc1 + chlorine, ClCl → CS(=O)CPOc1ccc(Cl)cc1 + hydrogen chloride, Cl	-28.4
CS(=O)CPOc1ccccc1 + nitric acid, O[N+](=O)[O-] → CS(=O)CPOc1ccccc1[N+](=O)[O-] + water, O	-26.5
C=CCOC(=O)NCO + bromine, BrBr → O=C(NCO)OCC(Br)CBr	-28.9
C=CCOC(=O)NCO + hydrogen chloride, Cl → CC(Cl)COC(=O)NCO	-17.8
C=CCOC(=O)NCO + chlorine, ClCl → C=CCOC(=O)NC(O)Cl + hydrogen chloride, Cl	-31.3
C=CCOC(=O)NCO + water, O → allyl alcohol, C=CCO + O=C(O)NCO	3.5
CS(=O)(=O)CNCCl + water, O → CS(=O)(=O)CNCO + hydrogen chloride, Cl	2.0
CS(=O)(=O)CNCCl + chlorine, ClCl → CS(=O)(=O)C(Cl)NCCl + hydrogen chloride, Cl	-26.6
CS(=O)(=O)CNCCl + chlorine, ClCl → O=S(=O)(CCl)CNCCl + hydrogen chloride, Cl	-23.2
CC(=O)c1cc(S)[nH]n1 + methylamine, CN → CN=C(C)c1cc(S)[nH]n1 + water, O	-1.3
CC(=O)c1cc(S)[nH]n1 + chlorine, ClCl → O=C(CCl)c1cc(S)[nH]n1 + hydrogen chloride, Cl	-23.7
CC(=O)c1cc(S)[nH]n1 + hydroxylamine, NO → CC(=NO)c1cc(S)[nH]n1 + water, O	-11.1
CC(=O)c1cc(S)[nH]n1 + methanol, CO → COC(C)(O)c1cc(S)[nH]n1	-7.0